Bond dissociation enthalpy by substituent, computed (gas phase, 298.15 K, machine-learned potential, ±2 kJ/mol)

substituent,molecule,product,bond dissociation enthalpy (kJ/mol)
fluoro,CC(=O)OCC(=O)NCF,[CH2]OC(C)=O + O=[C]NCF,362.7
acetoxy,CC(=O)OCNC(=O)COC(C)=O,CC(=O)OCN[C]=O + [CH2]OC(C)=O,363.5
silyl,CC(=O)OCC(=O)NC[SiH3],[CH2]OC(C)=O + O=[C]NC[SiH3],362.3
carboxy,CC(=O)OCC(=O)NCC(=O)O,[CH2]OC(C)=O + O=[C]NCC(=O)O,364.9
amino,CC(=O)OCC(=O)NCN,[CH2]OC(C)=O + NCN[C]=O,361.1
mercapto,CC(=O)OCC(=O)NCS,[CH2]OC(C)=O + O=[C]NCS,364.9
hydroxy,CC(=O)OCC(=O)NCO,[CH2]OC(C)=O + O=[C]NCO,364.9
methylthio,CSCNC(=O)COC(C)=O,CSCN[C]=O + [CH2]OC(C)=O,364.2
hydroxymethyl,CC(=O)OCC(=O)NCCO,[CH2]OC(C)=O + O=[C]NCCO,366.7
bromo,CC(=O)OCC(=O)NCBr,[CH2]OC(C)=O + O=[C]NCBr,367.1
carbamoyl,CC(=O)OCC(=O)NCC(N)=O,[CH2]OC(C)=O + NC(=O)CN[C]=O,366.3
vinyl,C=CCNC(=O)COC(C)=O,C=CCN[C]=O + [CH2]OC(C)=O,361.2
phenyl,CC(=O)OCC(=O)NCc1ccccc1,[CH2]OC(C)=O + O=[C]NCc1ccccc1,363.1
methoxy,COCNC(=O)COC(C)=O,COCN[C]=O + [CH2]OC(C)=O,360.4
cyano,CC(=O)OCC(=O)NCC#N,[CH2]OC(C)=O + N#CCN[C]=O,367.0
methylsulfonyl,CC(=O)OCC(=O)NCS(C)(=O)=O,[CH2]OC(C)=O + CS(=O)(=O)CN[C]=O,370.7
nitro,CC(=O)OCC(=O)NC[N+](=O)[O-],[CH2]OC(C)=O + O=[C]NC[N+](=O)[O-],370.2
isopropyl,CC(=O)OCC(=O)NCC(C)C,[CH2]OC(C)=O + CC(C)CN[C]=O,361.0
formyl,CC(=O)OCC(=O)NCC=O,[CH2]OC(C)=O + O=[C]NCC=O,364.8
tert-butyl,CC(=O)OCC(=O)NCC(C)(C)C,[CH2]OC(C)=O + CC(C)(C)CN[C]=O,361.8
cyclopropyl,CC(=O)OCC(=O)NCC1CC1,[CH2]OC(C)=O + O=[C]NCC1CC1,361.2
trifluoromethyl,CC(=O)OCC(=O)NCC(F)(F)F,[CH2]OC(C)=O + O=[C]NCC(F)(F)F,365.9
benzyl,CC(=O)OCC(=O)NCCc1ccccc1,[CH2]OC(C)=O + O=[C]NCCc1ccccc1,363.6
aminomethyl,CC(=O)OCC(=O)NCCN,[CH2]OC(C)=O + NCCN[C]=O,361.4
methoxycarbonyl,COC(=O)CNC(=O)COC(C)=O,COC(=O)CN[C]=O + [CH2]OC(C)=O,364.2
ethynyl,C#CCNC(=O)COC(C)=O,C#CCN[C]=O + [CH2]OC(C)=O,362.3
dihydroxyboryl,CC(=O)OCC(=O)NCB(O)O,[CH2]OC(C)=O + O=[C]NCB(O)O,367.3
H,CNC(=O)COC(C)=O,CN[C]=O + [CH2]OC(C)=O,361.3
chloro,CC(=O)OCC(=O)NCCl,[CH2]OC(C)=O + O=[C]NCCl,365.5
acetamido,CC(=O)NCNC(=O)COC(C)=O,CC(=O)NCN[C]=O + [CH2]OC(C)=O,375.4
dimethylamino,CC(=O)OCC(=O)NCN(C)C,[CH2]OC(C)=O + CN(C)CN[C]=O,359.5
acetyl,CC(=O)CNC(=O)COC(C)=O,CC(=O)CN[C]=O + [CH2]OC(C)=O,364.1
ethyl,CCCNC(=O)COC(C)=O,CCCN[C]=O + [CH2]OC(C)=O,361.2
methyl,CCNC(=O)COC(C)=O,CCN[C]=O + [CH2]OC(C)=O,361.3
4-fluorophenyl,CC(=O)OCC(=O)NCc1ccc(F)cc1,[CH2]OC(C)=O + O=[C]NCc1ccc(F)cc1,362.7